Vibrations of OCCC1CCN(C(F)F)CC1, C8H15F2NO, calculated (gas phase, harmonic)

Harmonic vibrations (cm^-1): 42, 51, 90, 117, 172, 185, 223, 256, 276, 310, 326, 354, 429, 473, 487, 515, 540, 594, 732, 781, 821, 834, 890, 931, 954, 997, 1002, 1012, 1049, 1057, 1094, 1116, 1135, 1140, 1159, 1182, 1192, 1219, 1236, 1265, 1288, 1296, 1311, 1332, 1350, 1368, 1379, 1384, 1393, 1406, 1416, 1429, 1449, 1456, 1477, 1481, 1492, 1505, 1518, 1534, 2973, 2985, 3011, 3022, 3023, 3026, 3037, 3048, 3074, 3075, 3082, 3089, 3119, 3122, 3858
Zero-point energy: 616 kJ/mol
Entropy at 298.15 K (vibrations below 60 cm^-1 counted as 60): 453.9 J/(mol K)
Rotational constants (GHz): 2.391, 0.395, 0.376